Computed electron affinities of radicals (gas phase, 298.15 K, ±0.5 kcal/mol)

radical: anion, electron affinity (kcal/mol)
- [C]#CC(C)C(=O)O: [C-]#CC(C)C(=O)O, 86.7
- C#C[C](C)C(=O)O: C#C[C-](C)C(=O)O, 46.4
- C#CC(C)C([O])=O: C#CC(C)C(=O)[O-], 83.5
- [C]#CCC(CC(=O)O)C(=O)O: [C-]#CCC(CC(=O)O)C(=O)O, 77.7
- C#CC[C](CC(=O)O)C(=O)O: C#CC[C-](CC(=O)O)C(=O)O, 47.6
- C#CCC([CH]C(=O)O)C(=O)O: C#CCC([CH-]C(=O)O)C(=O)O, 64.7
- C#CCC(CC([O])=O)C(=O)O: C#CCC(CC(=O)[O-])C(=O)O, 103.5
- C#CCC(CC(=O)O)C([O])=O: C#CCC(CC(=O)O)C(=O)[O-], 104.3